Geometry of O=[N+]([O-])[C@@H]1c2cn[nH]c2CC[C@@H]1SC[C@H]1C[C@H](C(F)(F)F)CS1, C13H16F3N3O2S2, calculated (isolated molecules, Å, at the energy minimum):

Rotational constants (GHz): 0.377, 0.136, 0.124

39
O=[N+]([O-])[C@@H]1c2cn[nH]c2CC[C@@H]1SC[C@H]1C[C@H](C(F)(F)F)CS1 C13H16F3N3O2S2
O 1.8540 1.4508 3.0010
N 0.8689 0.7265 3.0164
O 0.6131 -0.0949 3.8783
C -0.0940 0.8597 1.8479
C -1.4850 1.0368 2.3305
C -2.1510 2.1365 2.9156
N -3.4147 1.8449 3.1876
N -3.5615 0.5668 2.7753
C -2.4326 0.0420 2.2592
C -2.2524 -1.3146 1.6739
C -0.7533 -1.5938 1.5318
C -0.0144 -0.3839 0.9494
S 1.6709 -0.9455 0.5799
C 2.5280 0.5005 -0.0904
C 2.2352 0.9227 -1.5297
C 2.1956 -0.2166 -2.5521
C 0.7389 -0.6328 -2.7375
C 0.5488 -1.5598 -3.9110
F 1.2406 -2.6938 -3.7556
F 0.9457 -1.0101 -5.0665
F -0.7397 -1.8976 -4.0598
C -0.0693 0.6502 -2.8924
S 0.6432 1.8165 -1.6963
H 0.2714 1.7302 1.3103
H -1.7665 3.1141 3.1524
H -4.4541 0.1226 2.8853
H -2.7186 -2.0786 2.2969
H -2.7350 -1.3579 0.6940
H -0.5995 -2.4498 0.8745
H -0.3265 -1.8387 2.5032
H -0.4988 -0.0793 0.0196
H 3.5758 0.1954 -0.0331
H 2.4137 1.3405 0.5938
H 3.0188 1.6293 -1.8053
H 2.5869 0.1396 -3.5053
H 2.8080 -1.0542 -2.2195
H 0.4071 -1.1816 -1.8560
H 0.0257 1.0513 -3.8997
H -1.1232 0.5065 -2.6666